# Electron affinities of radicals (computed, gas phase, 298.15 K, machine-learned potential, ±0.5 kcal/mol)

radical: anion | electron affinity (kcal/mol)
- NCOC1=N[N]N=N1: NCOc1nn[n-]n1 | 85.2